Vibrations (calculated, isolated molecules, harmonic):

**CN[C@]1([C@H](C)CO)NCC[C@H](F)[C@H]1[C@@H](C)CP(C)C, C14H30FN2OP**

Frequencies (harmonic, cm-1): 48, 51, 73, 75, 99, 134, 139, 148, 160, 167, 178, 193, 196, 205, 219, 224, 236, 239, 252, 271, 274, 286, 292, 328, 346, 366, 367, 396, 421, 442, 470, 509, 530, 535, 592, 643, 676, 681, 709, 713, 726, 740, 787, 800, 830, 837, 853, 881, 895, 909, 925, 929, 938, 945, 959, 967, 994, 1003, 1026, 1060, 1076, 1087, 1094, 1110, 1120, 1123, 1143, 1155, 1161, 1163, 1174, 1184, 1210, 1237, 1240, 1255, 1278, 1301, 1315, 1325, 1326, 1331, 1340, 1366, 1375, 1381, 1387, 1396, 1406, 1412, 1414, 1417, 1420, 1455, 1460, 1466, 1469, 1476, 1478, 1482, 1489, 1494, 1503, 1505, 1510, 1514, 1516, 1519, 1522, 1528, 1546, 2985, 2992, 2998, 3006, 3020, 3024, 3024, 3029, 3039, 3049, 3066, 3068, 3083, 3086, 3088, 3096, 3106, 3106, 3108, 3109, 3114, 3120, 3123, 3127, 3128, 3137, 3143, 3515, 3563, 3578
Zero-point energy: 1155 kJ/mol
Entropy at 298.15 K (vibrations below 60 cm^-1 counted as 60): 632.1 J/(mol K)
Rotational constants (GHz): 0.515, 0.242, 0.217

**CN[C@]1([C@H](C)CO)NCC[C@@H](F)[C@@H]1[C@@H](C)CP(C)C, C14H30FN2OP**

Frequencies (harmonic, cm-1): 31, 52, 59, 68, 86, 119, 127, 141, 162, 171, 186, 193, 202, 205, 211, 226, 233, 241, 262, 274, 286, 298, 315, 332, 335, 350, 375, 388, 403, 444, 488, 495, 515, 537, 570, 664, 685, 689, 709, 723, 742, 754, 789, 805, 831, 837, 857, 884, 895, 899, 925, 939, 954, 962, 968, 974, 980, 996, 1016, 1036, 1058, 1086, 1090, 1112, 1121, 1134, 1145, 1153, 1160, 1170, 1171, 1188, 1211, 1225, 1254, 1256, 1276, 1290, 1310, 1318, 1335, 1338, 1346, 1368, 1375, 1382, 1386, 1390, 1402, 1406, 1408, 1414, 1424, 1460, 1466, 1468, 1472, 1473, 1479, 1483, 1488, 1496, 1497, 1506, 1507, 1514, 1520, 1523, 1525, 1539, 1541, 2996, 3005, 3008, 3021, 3024, 3029, 3039, 3044, 3048, 3055, 3059, 3068, 3070, 3072, 3082, 3089, 3097, 3108, 3110, 3111, 3111, 3121, 3125, 3126, 3127, 3130, 3138, 3499, 3541, 3551
Zero-point energy: 1155 kJ/mol
Entropy at 298.15 K (vibrations below 60 cm^-1 counted as 60): 636.1 J/(mol K)
Rotational constants (GHz): 0.479, 0.240, 0.231

**CN[C@]1([C@H](C)c2noc(C(=O)NCC(F)F)c2C)CCCN1, C14H22F2N4O2**

Frequencies (harmonic, cm-1): 18, 23, 36, 47, 56, 62, 73, 87, 110, 124, 149, 160, 186, 213, 217, 220, 224, 244, 257, 271, 284, 308, 313, 352, 371, 405, 446, 452, 479, 488, 491, 537, 545, 562, 597, 623, 633, 658, 679, 749, 755, 785, 799, 806, 822, 874, 908, 922, 942, 953, 968, 986, 994, 1000, 1040, 1058, 1069, 1070, 1101, 1114, 1122, 1128, 1137, 1141, 1155, 1159, 1166, 1170, 1201, 1210, 1222, 1235, 1266, 1278, 1286, 1309, 1332, 1337, 1354, 1360, 1369, 1372, 1407, 1409, 1422, 1443, 1449, 1450, 1460, 1468, 1488, 1494, 1498, 1499, 1506, 1509, 1511, 1515, 1517, 1532, 1537, 1570, 1686, 1735, 2978, 3010, 3012, 3039, 3051, 3064, 3080, 3082, 3088, 3092, 3098, 3117, 3118, 3124, 3125, 3135, 3153, 3154, 3161, 3495, 3563, 3642
Zero-point energy: 966 kJ/mol
Entropy at 298.15 K (vibrations below 60 cm^-1 counted as 60): 660.1 J/(mol K)
Rotational constants (GHz): 0.748, 0.110, 0.109

**CN[C@]1([C@@H](C)c2noc(C(=O)NCC(F)F)c2C)CCCN1, C14H22F2N4O2**

Frequencies (harmonic, cm-1): 16, 20, 42, 47, 53, 64, 80, 92, 119, 122, 153, 157, 187, 200, 218, 227, 250, 252, 266, 280, 287, 312, 314, 350, 371, 409, 440, 454, 475, 492, 497, 536, 550, 570, 597, 622, 640, 659, 693, 746, 758, 786, 803, 818, 824, 880, 904, 924, 942, 953, 969, 975, 996, 1006, 1041, 1060, 1070, 1072, 1099, 1115, 1118, 1123, 1134, 1145, 1153, 1160, 1165, 1176, 1199, 1212, 1229, 1237, 1265, 1274, 1286, 1305, 1325, 1335, 1350, 1354, 1366, 1374, 1405, 1414, 1421, 1447, 1450, 1460, 1462, 1468, 1488, 1497, 1499, 1501, 1505, 1506, 1511, 1517, 1526, 1534, 1541, 1570, 1685, 1737, 2986, 3010, 3044, 3048, 3061, 3068, 3068, 3082, 3087, 3092, 3105, 3115, 3117, 3120, 3123, 3128, 3136, 3154, 3163, 3530, 3548, 3642
Zero-point energy: 967 kJ/mol
Entropy at 298.15 K (vibrations below 60 cm^-1 counted as 60): 656.7 J/(mol K)
Rotational constants (GHz): 0.619, 0.119, 0.113

**CN[C@]1([C@H](CCc2nnco2)C(=O)O)CCC[C@H]1B(O)O, C12H20BN3O5**

Frequencies (harmonic, cm-1): 20, 42, 67, 81, 86, 98, 118, 139, 150, 156, 162, 170, 204, 222, 242, 260, 284, 301, 312, 320, 370, 397, 409, 437, 464, 502, 543, 582, 649, 651, 657, 677, 684, 703, 725, 742, 769, 794, 807, 826, 834, 859, 872, 894, 909, 918, 955, 966, 975, 990, 1011, 1016, 1031, 1045, 1050, 1062, 1075, 1084, 1091, 1114, 1115, 1134, 1146, 1159, 1177, 1194, 1215, 1229, 1236, 1241, 1268, 1273, 1284, 1300, 1311, 1320, 1331, 1337, 1347, 1355, 1372, 1394, 1432, 1438, 1461, 1482, 1493, 1496, 1502, 1504, 1510, 1514, 1526, 1540, 1570, 1631, 1813, 3033, 3040, 3050, 3050, 3055, 3057, 3064, 3086, 3097, 3102, 3107, 3114, 3119, 3133, 3158, 3194, 3303, 3525, 3612, 3844
Zero-point energy: 897 kJ/mol
Entropy at 298.15 K (vibrations below 60 cm^-1 counted as 60): 599.1 J/(mol K)
Rotational constants (GHz): 0.446, 0.243, 0.193

**CN[C@]1([C@@H](CCc2nnco2)C(=O)O)CCC[C@H]1B(O)O, C12H20BN3O5**

Frequencies (harmonic, cm-1): 19, 33, 41, 59, 86, 93, 105, 149, 156, 167, 173, 176, 183, 222, 239, 245, 263, 276, 300, 314, 339, 386, 397, 447, 478, 516, 523, 534, 565, 610, 640, 650, 656, 679, 689, 702, 708, 743, 786, 802, 822, 839, 856, 868, 892, 914, 921, 947, 968, 981, 983, 999, 1016, 1026, 1044, 1058, 1062, 1081, 1089, 1109, 1134, 1137, 1144, 1159, 1170, 1186, 1219, 1219, 1225, 1238, 1245, 1256, 1274, 1286, 1305, 1314, 1332, 1346, 1348, 1370, 1392, 1402, 1407, 1413, 1422, 1470, 1483, 1492, 1498, 1504, 1507, 1514, 1532, 1539, 1565, 1619, 1811, 2982, 3040, 3051, 3053, 3055, 3061, 3078, 3080, 3082, 3095, 3098, 3099, 3113, 3139, 3151, 3298, 3550, 3594, 3841, 3882
Zero-point energy: 894 kJ/mol
Entropy at 298.15 K (vibrations below 60 cm^-1 counted as 60): 608.6 J/(mol K)
Rotational constants (GHz): 0.450, 0.236, 0.203